Conformers, computed (gas phase, atoms numbered as in the SMILES, hydrogens last, from a machine-learned potential, ±0.4 kJ/mol):

CO/C(CO)=N\CS

{"conformer": "1", "shape": "C1-O2-C3-C4 4°; O2-C3-C4-O5 -180°; C3-C4-O5-H14 0°; C3-N6-C7-S8 81°; N6-C7-S8-H17 68°; hydrogen bond O5-H···N6 1.97 Å", "relative_energy_kj_per_mol": 0.0}
{"conformer": "2", "shape": "C1-O2-C3-C4 6°; O2-C3-C4-O5 -180°; C3-C4-O5-H14 -3°; C3-N6-C7-S8 -80°; N6-C7-S8-H17 73°; hydrogen bond O5-H···N6 1.98 Å", "relative_energy_kj_per_mol": 0.1}
{"conformer": "3", "shape": "C1-O2-C3-C4 3°; O2-C3-C4-O5 180°; C3-C4-O5-H14 -2°; C3-N6-C7-S8 -171°; N6-C7-S8-H17 -62°; hydrogen bond O5-H···N6 1.98 Å", "relative_energy_kj_per_mol": 6.0}
{"conformer": "4", "shape": "C1-O2-C3-C4 0°; O2-C3-C4-O5 179°; C3-C4-O5-H14 2°; C3-N6-C7-S8 91°; N6-C7-S8-H17 -179°; hydrogen bond O5-H···N6 1.97 Å", "relative_energy_kj_per_mol": 9.1}
{"conformer": "5", "shape": "C1-O2-C3-C4 0°; O2-C3-C4-O5 -179°; C3-C4-O5-H14 -1°; C3-N6-C7-S8 180°; N6-C7-S8-H17 180°; hydrogen bond O5-H···N6 1.98 Å", "relative_energy_kj_per_mol": 10.0}

C(/C=C/c1ccncc1)=C\Cc1ccccc1

{"conformer": "1", "shape": "C10-C1-C2-C3 -179°; C2-C3-C4-C5 -171°; C1-C10-C11-C12 1°; C10-C11-C12-C13 -88°", "relative_energy_kj_per_mol": 0.0}
{"conformer": "2", "shape": "C10-C1-C2-C3 -180°; C2-C3-C4-C5 -1°; C1-C10-C11-C12 -119°; C10-C11-C12-C13 55°", "relative_energy_kj_per_mol": 0.7}
{"conformer": "3", "shape": "C10-C1-C2-C3 -179°; C2-C3-C4-C5 3°; C1-C10-C11-C12 -117°; C10-C11-C12-C13 -115°", "relative_energy_kj_per_mol": 0.9}
{"conformer": "4", "shape": "C10-C1-C2-C3 -180°; C2-C3-C4-C5 2°; C1-C10-C11-C12 -121°; C10-C11-C12-C13 -111°", "relative_energy_kj_per_mol": 1.0}
{"conformer": "5", "shape": "C10-C1-C2-C3 -176°; C2-C3-C4-C5 -168°; C1-C10-C11-C12 -115°; C10-C11-C12-C13 57°", "relative_energy_kj_per_mol": 1.2}